# Computed conformers (isolated molecules, atoms numbered as in the SMILES, hydrogens last, machine-learned potential, ±0.1 kcal/mol)

## C=C(/C=C/c1ccc(C)cc1)B(O)O

conformer,shape,energy above the lowest (kcal/mol)
1,C1-C2-C3-C4 164°; C3-C4-C5-C6 4°; C1-C2-B12-O13 -30°; C2-B12-O13-H26 175°; C2-B12-O14-H27 -1°,0.00
2,C1-C2-C3-C4 170°; C3-C4-C5-C6 3°; C1-C2-B12-O13 -42°; C2-B12-O13-H26 -6°; C2-B12-O14-H27 -1°,1.48
3,C1-C2-C3-C4 -41°; C3-C4-C5-C6 164°; C1-C2-B12-O13 -11°; C2-B12-O13-H26 178°; C2-B12-O14-H27 -3°,1.75

## C=C(/C=C\c1ccc(C)cc1)B(O)O

conformer,shape,energy above the lowest (kcal/mol)
1,C1-C2-C3-C4 146°; C3-C4-C5-C6 147°; C1-C2-B12-O13 -25°; C2-B12-O13-H26 176°; C2-B12-O14-H27 8°,0.00
2,C1-C2-C3-C4 154°; C3-C4-C5-C6 141°; C1-C2-B12-O13 -39°; C2-B12-O13-H26 -7°; C2-B12-O14-H27 -179°,1.99
3,C1-C2-C3-C4 -56°; C3-C4-C5-C6 145°; C1-C2-B12-O13 -10°; C2-B12-O13-H26 178°; C2-B12-O14-H27 -2°,2.86

## C=C(/C=C/c1ccc(C)cc1)C(N)=O

conformer,shape,energy above the lowest (kcal/mol)
1,C1-C2-C3-C4 179°; C3-C4-C5-C6 171°; C1-C2-C12-N13 42°; C2-C12-N13-H26 175°,0.00
2,C1-C2-C3-C4 162°; C3-C4-C5-C6 -13°; C1-C2-C12-N13 146°; C2-C12-N13-H26 -11°,0.57
3,C1-C2-C3-C4 -42°; C3-C4-C5-C6 165°; C1-C2-C12-N13 168°; C2-C12-N13-H26 -18°,0.83
4,C1-C2-C3-C4 -30°; C3-C4-C5-C6 176°; C1-C2-C12-N13 32°; C2-C12-N13-H26 173°,0.89
5,C1-C2-C3-C4 -21°; C3-C4-C5-C6 -7°; C1-C2-C12-N13 -23°; C2-C12-N13-H26 -173°,1.55

## C=C(/C=C\c1ccc(C)cc1)C(N)=O

conformer,shape,energy above the lowest (kcal/mol)
1,C1-C2-C3-C4 -139°; C3-C4-C5-C6 -151°; C1-C2-C12-N13 -150°; C2-C12-N13-H26 -172°,0.00
2,C1-C2-C3-C4 -139°; C3-C4-C5-C6 30°; C1-C2-C12-N13 -149°; C2-C12-N13-H26 -172°,0.01
3,C1-C2-C3-C4 -61°; C3-C4-C5-C6 -32°; C1-C2-C12-N13 171°; C2-C12-N13-H26 -174°,1.49
4,C1-C2-C3-C4 -61°; C3-C4-C5-C6 -33°; C1-C2-C12-N13 172°; C2-C12-N13-H26 -174°,1.50
5,C1-C2-C3-C4 -40°; C3-C4-C5-C6 -48°; C1-C2-C12-N13 31°; C2-C12-N13-H26 174°,2.52

## C=C(/C=C/c1ccc(C)cc1)CCl

conformer,shape,energy above the lowest (kcal/mol)
1,C1-C2-C3-C4 -180°; C3-C4-C5-C6 11°; C1-C2-C12-Cl13 109°,0.00
2,C1-C2-C3-C4 -179°; C3-C4-C5-C6 10°; C1-C2-C12-Cl13 0°,0.62
3,C1-C2-C3-C4 -33°; C3-C4-C5-C6 -12°; C1-C2-C12-Cl13 -114°,2.15
4,C1-C2-C3-C4 37°; C3-C4-C5-C6 -161°; C1-C2-C12-Cl13 5°,3.09

## C=C(/C=C\c1ccc(C)cc1)CCl

conformer,shape,energy above the lowest (kcal/mol)
1,C1-C2-C3-C4 -46°; C3-C4-C5-C6 -44°; C1-C2-C12-Cl13 116°,0.00
2,C1-C2-C3-C4 158°; C3-C4-C5-C6 -56°; C1-C2-C12-Cl13 115°,0.29
3,C1-C2-C3-C4 146°; C3-C4-C5-C6 -48°; C1-C2-C12-Cl13 114°,0.40
4,C1-C2-C3-C4 -44°; C3-C4-C5-C6 138°; C1-C2-C12-Cl13 -115°,0.75
5,C1-C2-C3-C4 51°; C3-C4-C5-C6 38°; C1-C2-C12-Cl13 2°,1.24